Isomers (computed, isolated molecules, 298.15 K):

C11H12ClNO3 (±1.1 kJ/mol):

isomer: relative enthalpy (kJ/mol)
- O=C(Cc1ccc(Cl)cc1)O/N=C/CCO: 0.0
- O=C(Cc1ccc(Cl)cc1)O/N=C\CCO: 7.3

C8H9F3O (±0.9 kJ/mol):

- C=C(C)/C=C\C=C\OC(F)(F)F: 18.7
- C=C(C)/C=C/C=C/OC(F)(F)F: 2.1
- C=C(C)/C=C\C=C/OC(F)(F)F: 18.1
- C=C(C)/C=C/C=C\OC(F)(F)F: 0.0

C8H9F3N4O2 (±1.1 kJ/mol):

- NC(=O)[C@H]1C[C@@H](OC(F)(F)F)Cc2nn[nH]c21: 0.0
- NC(=O)[C@H]1C[C@H](OC(F)(F)F)Cc2nn[nH]c21: 0.6

C12H14O (±1 kJ/mol):

- C=CC[C@H]1O[C@@H]1c1ccc(C)cc1: 0.0
- C=CC[C@H]1O[C@H]1c1ccc(C)cc1: 1.9

C6H5NO3 (±1.9 kJ/mol):

- O=Cc1c[nH]c(C(=O)O)c1: 0.0
- C=Cc1cc(C(=O)O)no1: 180.5
- C=Cc1nc(C(=O)O)co1: 70.7
- OCC#Cc1cc(O)on1: 375.3
- CC(=O)c1nc(C=O)co1: 116.6

C4H10BNO3 (±1.7 kJ/mol):

- N=C(CCO)CB(O)O: 0.0
- COC[C@H]1N[C@@H]1B(O)O: 131.8
- COC[N@]1C[C@@H]1B(O)O: 147.0
- COCC(=N)CB(O)O: 35.6